Calculated enthalpies of homolysis (gas phase, 298.15 K, from a machine-learned potential, ±0.02 eV)

N#CN1CCNC1:

| bond | radicals formed | enthalpy of homolysis (eV) |
| --- | --- | --- |
| C-N | [C]#N + C1CNC[N]1 | 4.643 |
| C-H | N#CN1[CH]CNC1 + hydrogen atom ([H]) | 4.080 |
| C-H | N#CN1C[CH]NC1 + hydrogen atom ([H]) | 4.121 |
| N-H | N#CN1CC[N]C1 + hydrogen atom ([H]) | 4.066 |
| C-H | N#CN1[CH]NCC1 + hydrogen atom ([H]) | 3.997 |

[N-]=[N+]=NC(=O)CCO:

| bond | radicals formed | enthalpy of homolysis (eV) |
| --- | --- | --- |
| C-N | [N]=[N+]=[N-] + O=[C]CCO | 3.434 |
| C-C | [N-]=[N+]=N[C]=O + [CH2]CO | 4.000 |
| C-C | [CH2]C(=O)N=[N+]=[N-] + [CH2]O | 3.646 |
| C-O | [CH2]CC(=O)N=[N+]=[N-] + hydroxyl radical ([OH]) | 4.160 |
| C-H | [N-]=[N+]=NC(=O)[CH]CO + hydrogen atom ([H]) | 4.121 |
| C-H | [N-]=[N+]=NC(=O)C[CH]O + hydrogen atom ([H]) | 4.125 |
| O-H | [N-]=[N+]=NC(=O)CC[O] + hydrogen atom ([H]) | 4.664 |

C=CSC(C=C)C(N)=O:

| bond | radicals formed | enthalpy of homolysis (eV) |
| --- | --- | --- |
| C-S | vinyl radical ([CH]=C) + C=CC([S])C(N)=O | 3.712 |
| C-S | C=C[S] + C=C[CH]C(N)=O | 2.126 |
| C-C | C=CS[CH]C(N)=O + vinyl radical ([CH]=C) | 3.818 |
| C-C | C=C[CH]SC=C + N[C]=O | 2.934 |
| C-N | C=CSC([C]=O)C=C + amino radical ([NH2]) | 4.318 |
| C-H | [CH]=CSC(C=C)C(N)=O + hydrogen atom ([H]) | 4.826 |
| C-H | C=[C]SC(C=C)C(N)=O + hydrogen atom ([H]) | 4.522 |
| C-H | C=CS[C](C=C)C(N)=O + hydrogen atom ([H]) | 3.385 |
| C-H | C=[C]C(SC=C)C(N)=O + hydrogen atom ([H]) | 4.717 |
| C-H | [CH]=CC(SC=C)C(N)=O + hydrogen atom ([H]) | 4.843 |
| N-H | C=CSC(C=C)C([NH])=O + hydrogen atom ([H]) | 4.867 |

O=C1CCCCN1:

| bond | radicals formed | enthalpy of homolysis (eV) |
| --- | --- | --- |
| C-H | O=C1[CH]CCCN1 + hydrogen atom ([H]) | 4.065 |
| C-H | O=C1C[CH]CCN1 + hydrogen atom ([H]) | 4.290 |
| C-H | O=C1CC[CH]CN1 + hydrogen atom ([H]) | 4.321 |
| C-H | O=C1CCC[CH]N1 + hydrogen atom ([H]) | 3.944 |
| N-H | O=C1CCCC[N]1 + hydrogen atom ([H]) | 4.659 |

C#Cc1cocc1Cl:

| bond | radicals formed | enthalpy of homolysis (eV) |
| --- | --- | --- |
| C-C | [C]#C + Clc1[c]coc1 | 6.396 |
| C-Cl | C#Cc1[c]coc1 + chlorine atom ([Cl]) | 4.387 |
| C-H | [C]#Cc1cocc1Cl + hydrogen atom ([H]) | 5.659 |
| C-H | C#Cc1[c]occ1Cl + hydrogen atom ([H]) | 5.236 |
| C-H | C#Cc1co[c]c1Cl + hydrogen atom ([H]) | 5.281 |

N#CC(N)(Cl)CF:

| bond | radicals formed | enthalpy of homolysis (eV) |
| --- | --- | --- |
| C-C | [C]#N + N[C](Cl)CF | 4.621 |
| C-N | N#C[C](Cl)CF + amino radical ([NH2]) | 3.501 |
| C-Cl | N#C[C](N)CF + chlorine atom ([Cl]) | 2.834 |
| C-C | N#C[C](N)Cl + [CH2]F | 3.354 |
| C-F | [CH2]C(N)(Cl)C#N + fluorine atom ([F]) | 4.828 |
| N-H | N#CC([NH])(Cl)CF + hydrogen atom ([H]) | 4.631 |
| C-H | N#CC(N)(Cl)[CH]F + hydrogen atom ([H]) | 4.372 |

COc1cccc(S)n1:

| bond | radicals formed | enthalpy of homolysis (eV) |
| --- | --- | --- |
| C-O | methyl radical ([CH3]) + [O]c1cccc(S)n1 | 3.103 |
| C-O | methoxy radical (C[O]) + Sc1ccc[c]n1 | 4.544 |
| C-S | COc1ccc[c]n1 + sulfanyl radical ([SH]) | 3.701 |
| C-H | [CH2]Oc1cccc(S)n1 + hydrogen atom ([H]) | 4.273 |
| C-H | COc1[c]ccc(S)n1 + hydrogen atom ([H]) | 5.013 |
| C-H | COc1c[c]cc(S)n1 + hydrogen atom ([H]) | 4.879 |
| C-H | COc1cc[c]c(S)n1 + hydrogen atom ([H]) | 4.992 |
| S-H | COc1cccc([S])n1 + hydrogen atom ([H]) | 3.652 |

CCCC=CC1CC1:

| bond | radicals formed | enthalpy of homolysis (eV) |
| --- | --- | --- |
| C-C | methyl radical ([CH3]) + [CH2]CC=CC1CC1 | 3.900 |
| C-C | ethyl radical ([CH2]C) + [CH2]C=CC1CC1 | 3.132 |
| C-C | [CH2]CC + [CH]=CC1CC1 | 4.343 |
| C-C | [CH]=CCCC + [CH]1CC1 | 4.776 |
| C-H | [CH2]CCC=CC1CC1 + hydrogen atom ([H]) | 4.390 |
| C-H | C[CH]CC=CC1CC1 + hydrogen atom ([H]) | 4.255 |
| C-H | CC[CH]C=CC1CC1 + hydrogen atom ([H]) | 3.629 |
| C-H | CCC[C]=CC1CC1 + hydrogen atom ([H]) | 4.692 |
| C-H | CCCC=[C]C1CC1 + hydrogen atom ([H]) | 4.644 |
| C-H | CCCC=C[C]1CC1 + hydrogen atom ([H]) | 4.119 |
| C-H | CCCC=CC1[CH]C1 + hydrogen atom ([H]) | 4.701 |